## Calculated tautomers (gas phase, 298.15 K, from a machine-learned potential, ±0.7 kcal/mol)

tautomer A,tautomer B,ΔH (A to B) (kcal/mol),ΔG (A to B) (kcal/mol),B at equilibrium (%)
CC(=O)C1C(=O)NC(=O)C1c1ccc(Cl)cc1,CC(=O)C1C(O)=NC(O)=C1c1ccc(Cl)cc1,27.2,27.7,<1
CC(=O)C1C(=O)NC(=O)C1c1ccc(Cl)cc1,CC(=O)C1=C(O)N=C(O)C1c1ccc(Cl)cc1,19.3,19.6,<1
CC(=O)C1C(=O)NC(=O)C1c1ccc(Cl)cc1,C=C(O)C1C(=O)NC(=O)C1c1ccc(Cl)cc1,11.9,12.8,<1
CC(=O)C1C(=O)NC(=O)C1c1ccc(Cl)cc1,C=C(O)C1C(O)=NC(O)=C1c1ccc(Cl)cc1,39.4,40.3,<1
CC(=O)C1C(=O)NC(=O)C1c1ccccc1,CC(O)=C1C(O)=NC(O)=C1c1ccccc1,30.3,30.7,<1
CC(=O)C1C(=O)NC(=O)C1c1ccccc1,C=C(O)C1C(=O)NC(=O)C1c1ccccc1,11.7,12.6,<1
CC(=O)C1C(=O)NC(=O)C1c1ccccc1,CC(=O)C1=C(O)N=C(O)C1c1ccccc1,19.2,19.5,<1
CC(=O)C1C(=O)NC(=O)C1c1ccccc1,C=C(O)C1=C(O)N=C(O)C1c1ccccc1,37.5,38.1,<1
CC(=O)C1CC(=O)NC1=O,C=C(O)C1=C(O)NC(=O)C1,26.5,26.9,<1
CC(=O)C1CC(=O)NC1=O,CC(=O)C1C=C(O)NC1=O,24.8,24.3,<1
CC(=O)C1CC(=O)NC1=O,CC(O)=C1CC(=O)NC1=O,-0.9,-0.2,59
CC(=O)C1CC(=O)NC1=O,C=C(O)C1CC(O)=NC1=O,26.6,27.6,<1